Conformers, computed (gas phase, atoms numbered as in the SMILES, hydrogens last, ±0.4 kJ/mol):

C[C@H]1C[C@H](OC(=O)c2cc([N+](=O)[O-])ccc2CCO)C[C@@H]1B(O)O:

conformer: shape | energy above the lowest (kJ/mol)
- 1: C3-C4-O5-C6 165°; C4-O5-C6-O7 -6°; O5-C6-C8-C9 -49°; C9-C10-N11-O12 -2°; C15-C16-C17-C18 91° | 0.00
- 2: C3-C4-O5-C6 169°; C4-O5-C6-O7 -3°; O5-C6-C8-C9 152°; C9-C10-N11-O12 0°; C15-C16-C17-C18 -87° | 4.88
- 3: C3-C4-O5-C6 161°; C4-O5-C6-O7 -9°; O5-C6-C8-C9 -39°; C9-C10-N11-O12 -4°; C15-C16-C17-C18 2° | 6.46
- 4: C3-C4-O5-C6 82°; C4-O5-C6-O7 0°; O5-C6-C8-C9 153°; C9-C10-N11-O12 0°; C15-C16-C17-C18 -85°; hydrogen bond O19-H···O23 2.13 Å | 8.72
- 5: C3-C4-O5-C6 87°; C4-O5-C6-O7 3°; O5-C6-C8-C9 -134°; C9-C10-N11-O12 -179°; C15-C16-C17-C18 -97° | 10.67

NCCNS(=O)(=O)c1cccc(S)c1:

- 1: H15-N1-C2-C3 77°; N1-C2-C3-N4 58°; C2-C3-N4-S5 -177°; C3-N4-S5-O6 178°; N4-S5-C8-C9 84° | 0.00
- 2: H15-N1-C2-C3 77°; N1-C2-C3-N4 53°; C2-C3-N4-S5 98°; C3-N4-S5-O6 -175°; N4-S5-C8-C9 100° | 0.29
- 3: H15-N1-C2-C3 76°; N1-C2-C3-N4 54°; C2-C3-N4-S5 99°; C3-N4-S5-O6 51°; N4-S5-C8-C9 -78° | 0.41
- 4: H15-N1-C2-C3 75°; N1-C2-C3-N4 58°; C2-C3-N4-S5 -177°; C3-N4-S5-O6 162°; N4-S5-C8-C9 -74° | 4.14
- 5: H15-N1-C2-C3 -75°; N1-C2-C3-N4 -58°; C2-C3-N4-S5 176°; C3-N4-S5-O6 -30°; N4-S5-C8-C9 -105° | 4.22

C#Cc1ncnc(/C=C(\O)c2nc(B(O)O)c(N)n2[C@H](Cl)NC)n1:

- 1: N6-C7-C8-C9 1°; C8-C9-O10-H28 1°; C8-C9-C11-N12 -27°; N12-C13-B14-O15 -180°; C13-B14-O15-H29 180°; hydrogen bond O10-H···N6 1.70 Å | 0.00
- 2: N6-C7-C8-C9 -179°; C8-C9-O10-H28 -1°; C8-C9-C11-N12 -22°; N12-C13-B14-O15 0°; C13-B14-O15-H29 0°; hydrogen bond O10-H···N24 1.71 Å; hydrogen bond N18-H···O16 2.25 Å | 2.11
- 3: N6-C7-C8-C9 -179°; C8-C9-O10-H28 -1°; C8-C9-C11-N12 -19°; N12-C13-B14-O15 -178°; C13-B14-O15-H29 180°; hydrogen bond O10-H···N24 1.69 Å; hydrogen bond N18-H···N22 2.25 Å | 4.43
- 4: N6-C7-C8-C9 2°; C8-C9-O10-H28 1°; C8-C9-C11-N12 -19°; N12-C13-B14-O15 0°; C13-B14-O15-H29 0°; hydrogen bond O10-H···N6 1.70 Å | 12.13
- 5: N6-C7-C8-C9 -3°; C8-C9-O10-H28 0°; C8-C9-C11-N12 -121°; N12-C13-B14-O15 0°; C13-B14-O15-H29 0°; hydrogen bond O10-H···N6 1.77 Å | 24.56

CP(C)[C@H]1CCCO1:

conformer: shape; energy above the lowest (kJ/mol)
- 1: C1-P2-C4-C5 -174°; 0.00
- 2: C1-P2-C4-C5 70°; 2.03
- 3: C1-P2-C4-C5 -44°; 9.62

C=C[C@H]1CC[C@H]1C(=O)OCSC:

conformer: shape | energy above the lowest (kJ/mol)
- 1: C1-C2-C3-C4 138°; C5-C6-C7-O8 9°; C6-C7-O9-C10 -177°; C7-O9-C10-S11 96°; O9-C10-S11-C12 -82° | 0.00
- 2: C1-C2-C3-C4 136°; C5-C6-C7-O8 5°; C6-C7-O9-C10 -173°; C7-O9-C10-S11 171°; O9-C10-S11-C12 -69° | 2.97
- 3: C1-C2-C3-C4 1°; C5-C6-C7-O8 10°; C6-C7-O9-C10 -173°; C7-O9-C10-S11 176°; O9-C10-S11-C12 69° | 3.41

C=C[C@H]1CC[C@@H]1C(=O)OCSC:

- 1: C1-C2-C3-C4 129°; C5-C6-C7-O8 -17°; C6-C7-O9-C10 179°; C7-O9-C10-S11 89°; O9-C10-S11-C12 71° | 0.00
- 2: C1-C2-C3-C4 132°; C5-C6-C7-O8 -75°; C6-C7-O9-C10 -176°; C7-O9-C10-S11 89°; O9-C10-S11-C12 -90° | 0.13
- 3: C1-C2-C3-C4 130°; C5-C6-C7-O8 -52°; C6-C7-O9-C10 179°; C7-O9-C10-S11 174°; O9-C10-S11-C12 69° | 2.33
- 4: C1-C2-C3-C4 130°; C5-C6-C7-O8 -65°; C6-C7-O9-C10 -177°; C7-O9-C10-S11 180°; O9-C10-S11-C12 -68° | 3.03